Calculated conformers (gas phase, atoms numbered as in the SMILES, hydrogens last, from a machine-learned potential, ±0.004 eV)

**CC(=O)Oc1ccc(-c2cccs2)o1**

conformer: shape, energy above the lowest (eV)
1: C1-C2-O4-C5 -180°; C2-O4-C5-C6 0°; C7-C8-C9-C10 180°, 0.000
2: C1-C2-O4-C5 180°; C2-O4-C5-C6 0°; C7-C8-C9-C10 1°, 0.018
3: C1-C2-O4-C5 179°; C2-O4-C5-C6 106°; C7-C8-C9-C10 -173°, 0.022
4: C1-C2-O4-C5 177°; C2-O4-C5-C6 103°; C7-C8-C9-C10 1°, 0.038
5: C1-C2-O4-C5 -4°; C2-O4-C5-C6 107°; C7-C8-C9-C10 177°, 0.135

**CC(=O)Oc1ccc(-c2ccncc2)o1**

1: C1-C2-O4-C5 -180°; C2-O4-C5-C6 -1°; C7-C8-C9-C10 -180°, 0.000
2: C1-C2-O4-C5 -178°; C2-O4-C5-C6 -105°; C7-C8-C9-C10 -2°, 0.025

**CC(=O)Oc1ccc(C(=O)N=[N+]=[N-])o1**

1: C1-C2-O4-C5 -180°; C2-O4-C5-C6 -1°; C7-C8-C9-O10 179°; C8-C9-N11-N12 180°, 0.000
2: C1-C2-O4-C5 -180°; C2-O4-C5-C6 1°; C7-C8-C9-O10 0°; C8-C9-N11-N12 -180°, 0.015
3: C1-C2-O4-C5 -177°; C2-O4-C5-C6 -105°; C7-C8-C9-O10 -180°; C8-C9-N11-N12 180°, 0.036
4: C1-C2-O4-C5 178°; C2-O4-C5-C6 102°; C7-C8-C9-O10 -1°; C8-C9-N11-N12 180°, 0.044

**CC(=O)Oc1ccc(C2CC2)o1**

1: C1-C2-O4-C5 179°; C2-O4-C5-C6 -5°; C7-C8-C9-C10 -146°, 0.000
2: C1-C2-O4-C5 179°; C2-O4-C5-C6 0°; C7-C8-C9-C10 21°, 0.010
3: C1-C2-O4-C5 -177°; C2-O4-C5-C6 -102°; C7-C8-C9-C10 98°, 0.020
4: C1-C2-O4-C5 179°; C2-O4-C5-C6 104°; C7-C8-C9-C10 93°, 0.023
5: C1-C2-O4-C5 -180°; C2-O4-C5-C6 1°; C7-C8-C9-C10 -35°, 0.060